**Conformers of C[S@@](=O)[C@H](C=O)/C=C/[C@H]1CO1, calculated (isolated molecules, atoms numbered as in the SMILES, hydrogens last, from a machine-learned potential, ±0.004 eV)**

conformer,shape,relative energy (eV)
1,C1-S2-C4-C5 63°; S2-C4-C5-O6 76°; S2-C4-C7-C8 -81°; C7-C8-C9-C10 -75°,0.000
2,C1-S2-C4-C5 -63°; S2-C4-C5-O6 99°; S2-C4-C7-C8 60°; C7-C8-C9-C10 -70°,0.002
3,C1-S2-C4-C5 75°; S2-C4-C5-O6 -21°; S2-C4-C7-C8 -85°; C7-C8-C9-C10 -75°,0.009
4,C1-S2-C4-C5 -61°; S2-C4-C5-O6 100°; S2-C4-C7-C8 -116°; C7-C8-C9-C10 -68°,0.011
5,C1-S2-C4-C5 -168°; S2-C4-C5-O6 -114°; S2-C4-C7-C8 70°; C7-C8-C9-C10 -68°,0.030